Heats of reaction (computed, isolated molecules, 298.15 K, ±3 kJ/mol):

reaction	type	reaction enthalpy (kJ/mol)	Gibbs energy of reaction (kJ/mol)
[N-]=[N+]=CCC(=O)OCC(=O)O + C → CCC=[N+]=[N-] + O=COCC(=O)O	exchange of groups with methane	37.6	27.4
[N-]=[N+]=CCC(=O)OCC(=O)O + O → O=C(O)COC(=O)CCO + N#N	exchange of diazo nitrogen for water	-254.5	-249.0
[N-]=[N+]=CCC(=O)OCc1ccccc1 + ClCl → [N-]=[N+]=CCC(=O)OCc1cccc(Cl)c1 + Cl	chlorination of the aromatic ring	-122.3	-119.2
[N-]=[N+]=CCC(=O)OCc1ccccc1 + O → OCc1ccccc1 + [N-]=[N+]=CCC(=O)O	hydrolysis of the C(=O)-O bond	19.0	8.5
[N-]=[N+]=NC(=O)CC(=O)OCC(F)(F)F + O → OCC(F)(F)F + [N-]=[N+]=NC(=O)CC(=O)O	hydrolysis of the C(=O)-O bond	7.4	-1.2
[N-]=[N+]=NC(=O)CC(=O)OCC(F)(F)F + ClCl → [N-]=[N+]=NC(=O)C(Cl)C(=O)OCC(F)(F)F + Cl	chlorination of a saturated carbon	-87.6	-85.2
[N-]=[N+]=NC(=O)CC(=O)OCC=O + CO → COC(O)COC(=O)CC(=O)N=[N+]=[N-]	addition of methanol to the carbonyl group	-64.2	-7.9
[N-]=[N+]=NC(=O)CC(=O)OCC=O → O=C=NCC(=O)OCC=O + N#N	rearrangement of the acyl azide to the isocyanate	-232.0	-277.6
[N-]=[N+]=NCC(=O)OCC=O + NO → [N-]=[N+]=NCC(=O)OCC=NO + O	oxime formation	-55.0	-49.8
[N-]=[N+]=NCC(=O)OCC=O + ClCl → [N-]=[N+]=NC(Cl)C(=O)OCC=O + Cl	chlorination of a saturated carbon	-108.5	-105.5
[N-]=[N+]=NCC(=O)OCCl + ClCl → [N-]=[N+]=NC(Cl)C(=O)OCCl + Cl	chlorination of a saturated carbon	-114.3	-110.7
[N-]=[N+]=NCC(=O)OCCl + [H][H] → NCC(=O)OCCl + N#N	reduction of the azide with hydrogen	-330.2	-341.0
C#CC=NOC(=O)CC1CC1 + [H][H] → C#CC=NOC(=O)CC(C)C	opening of the three-membered ring with hydrogen	-161.2	-126.8
C#CC=NOC(=O)CC1CC1 + [H][H] → C#CC=NOC(=O)CCCC	opening of the three-membered ring with hydrogen	-153.3	-119.9
C#CC=NOC(C)=O + [H][H] → C=CC=NOC(C)=O	hydrogenation of the C#C bond to C=C	-193.0	-155.5
C#CC=NOC(C)=O + [H][H] → C#CCNOC(C)=O	hydrogenation of the C=N bond	-83.7	-49.1
C#CCCC(=O)ON=C + ClCl → C#CCC(Cl)C(=O)ON=C + Cl	chlorination of a saturated carbon	-102.4	-98.1
C#CCCC(=O)ON=C + [H][H] → C#CCCC(=O)ONC	hydrogenation of the C=N bond	-90.7	-56.0
C#CCCC(=O)ON=CCN + [H][H] → C=CCCC(=O)ON=CCN	hydrogenation of the C#C bond to C=C	-168.4	-132.6
C#CCCC(=O)ON=CCN + C → C#CCCC(=O)ON=C + CCN	exchange of groups with methane	30.0	22.1
C=C(C)CC(=O)ON=CCN + Cl → CC(CCl)CC(=O)ON=CCN	addition of hydrogen chloride to the C=C bond	-61.3	-14.2
C=C(C)CC(=O)ON=CCN + Cl → CC(C)(Cl)CC(=O)ON=CCN	addition of hydrogen chloride to the C=C bond	-73.1	-24.9
C=C(C)CC(=O)ON=CO + Br → CC(C)(Br)CC(=O)ON=CO	addition of hydrogen bromide to the C=C bond	-79.1	-29.5
C=C(C)CC(=O)ON=CO + C=CC=C → CC1(CC(=O)ON=CO)CC=CCC1	Diels-Alder reaction with 1,3-butadiene	-162.0	-95.3